# Torsional energies of CP(C)/C=N/N, computed (gas phase, the rest relaxed at each angle, atoms numbered as in the SMILES, hydrogens last, ±0.1 kcal/mol)

C1-P2-C4-N5 angle (degrees)	torsional energy (kcal/mol)
0	0.3
60	1.2
120	0.1
180	1.6
240	0.1
300	1.2